Binding of pairs of molecules, calculated (gas phase, best geometry found, against the relaxed molecules far apart, from a machine-learned potential, ±0.1 kcal/mol)

pair                      interaction energy (kcal/mol)  closest contact
CP(C)CCN with N           -4.4                           N···H 2.26 Å
CC#CSC with CS            -4.5                           C···H 2.63 Å
F with [H][H]             -1.1                           H···H 2.02 Å
CN(CN)N=O with Nc1ccccc1  -9.5                           O···H 2.30 Å

22
CP(C)CCN and N, interaction energy -4.4 kcal/mol
C 0.89 0.72 -2.67
P -0.21 1.38 -1.36
C -1.56 0.13 -1.48
C 0.69 0.69 0.10
C -0.03 0.97 1.41
N 0.66 0.30 2.52
H 1.85 1.24 -2.65
H 0.44 0.89 -3.65
H 1.07 -0.35 -2.55
H -2.04 0.23 -2.45
H -1.18 -0.88 -1.36
H -2.31 0.32 -0.72
H 1.68 1.17 0.12
H 0.83 -0.38 -0.02
H -0.12 2.05 1.55
H -1.04 0.56 1.36
H 0.24 0.56 3.40
H 1.62 0.61 2.56
N -0.37 -2.46 1.20
H 0.04 -1.76 1.81
H -1.30 -2.66 1.56
H 0.16 -3.31 1.32

17
CC#CSC and CS, interaction energy -4.5 kcal/mol
C 1.57 1.94 1.31
C 1.28 1.13 0.14
C 1.02 0.45 -0.83
S 0.72 -0.55 -2.15
C -0.98 -0.07 -2.54
H 2.64 2.14 1.38
H 1.26 1.45 2.23
H 1.06 2.90 1.25
H -1.27 -0.67 -3.40
H -1.64 -0.30 -1.70
H -1.02 0.98 -2.79
C -0.59 -2.02 1.25
S -1.88 -0.75 1.28
H -0.18 -2.13 0.25
H -1.07 -2.95 1.54
H 0.20 -1.79 1.96
H -1.10 0.25 0.84

4
F and [H][H], interaction energy -1.1 kcal/mol
F -0.56 -0.69 1.43
H -0.26 -0.31 0.65
H 0.06 0.52 -1.17
H 0.76 0.48 -0.91